**Conformers, computed (gas phase, atoms numbered as in the SMILES, hydrogens last, ±0.4 kJ/mol)**

**C=CO[C@@H](/C=C/[N+](=O)[O-])c1ccc(C)cc1**

| conformer | shape | ΔE (kJ/mol) |
| --- | --- | --- |
| 1 | C1-C2-O3-C4 3°; C2-O3-C4-C5 165°; O3-C4-C5-C6 2°; C5-C6-N7-O8 -178°; O3-C4-C10-C11 147° | 0.0 |
| 2 | C1-C2-O3-C4 3°; C2-O3-C4-C5 162°; O3-C4-C5-C6 132°; C5-C6-N7-O8 -1°; O3-C4-C10-C11 147° | 2.7 |
| 3 | C1-C2-O3-C4 3°; C2-O3-C4-C5 162°; O3-C4-C5-C6 132°; C5-C6-N7-O8 179°; O3-C4-C10-C11 147° | 2.8 |
| 4 | C1-C2-O3-C4 4°; C2-O3-C4-C5 166°; O3-C4-C5-C6 -127°; C5-C6-N7-O8 1°; O3-C4-C10-C11 -33° | 4.4 |
| 5 | C1-C2-O3-C4 -7°; C2-O3-C4-C5 81°; O3-C4-C5-C6 6°; C5-C6-N7-O8 180°; O3-C4-C10-C11 -60° | 4.5 |

**C=CO[C@@H](/C=C/[N+](=O)[O-])c1ccc(N)cc1**

| conformer | shape | ΔE (kJ/mol) |
| --- | --- | --- |
| 1 | C1-C2-O3-C4 3°; C2-O3-C4-C5 165°; O3-C4-C5-C6 4°; C5-C6-N7-O8 2°; O3-C4-C10-C11 146° | 0.0 |
| 2 | C1-C2-O3-C4 3°; C2-O3-C4-C5 162°; O3-C4-C5-C6 133°; C5-C6-N7-O8 -1°; O3-C4-C10-C11 145° | 2.8 |
| 3 | C1-C2-O3-C4 -7°; C2-O3-C4-C5 81°; O3-C4-C5-C6 9°; C5-C6-N7-O8 -177°; O3-C4-C10-C11 115° | 3.9 |
| 4 | C1-C2-O3-C4 -176°; C2-O3-C4-C5 174°; O3-C4-C5-C6 4°; C5-C6-N7-O8 -179°; O3-C4-C10-C11 -50° | 4.3 |
| 5 | C1-C2-O3-C4 4°; C2-O3-C4-C5 166°; O3-C4-C5-C6 -126°; C5-C6-N7-O8 1°; O3-C4-C10-C11 150° | 4.3 |

**C=CO[C@@H](/C=C\[N+](=O)[O-])c1ccc(N)cc1**

| conformer | shape | ΔE (kJ/mol) |
| --- | --- | --- |
| 1 | C1-C2-O3-C4 3°; C2-O3-C4-C5 166°; O3-C4-C5-C6 -144°; C5-C6-N7-O8 170°; O3-C4-C10-C11 -36° | 0.0 |
| 2 | C1-C2-O3-C4 3°; C2-O3-C4-C5 166°; O3-C4-C5-C6 -148°; C5-C6-N7-O8 -3°; O3-C4-C10-C11 144° | 0.1 |
| 3 | C1-C2-O3-C4 1°; C2-O3-C4-C5 76°; O3-C4-C5-C6 -143°; C5-C6-N7-O8 -9°; O3-C4-C10-C11 148° | 0.8 |
| 4 | C1-C2-O3-C4 0°; C2-O3-C4-C5 76°; O3-C4-C5-C6 -148°; C5-C6-N7-O8 -180°; O3-C4-C10-C11 144° | 0.8 |
| 5 | C1-C2-O3-C4 175°; C2-O3-C4-C5 173°; O3-C4-C5-C6 -146°; C5-C6-N7-O8 -6°; O3-C4-C10-C11 145° | 5.0 |

**C=CO[C@@H](/C=C/[SiH3])C(=O)OC**

| conformer | shape | ΔE (kJ/mol) |
| --- | --- | --- |
| 1 | C1-C2-O3-C4 0°; C2-O3-C4-C5 169°; O3-C4-C5-C6 3°; O3-C4-C8-O9 -23°; C4-C8-O10-C11 176° | 0.0 |
| 2 | C1-C2-O3-C4 -7°; C2-O3-C4-C5 83°; O3-C4-C5-C6 7°; O3-C4-C8-O9 -11°; C4-C8-O10-C11 178° | 4.8 |
| 3 | C1-C2-O3-C4 -8°; C2-O3-C4-C5 84°; O3-C4-C5-C6 2°; O3-C4-C8-O9 163°; C4-C8-O10-C11 -177° | 5.5 |
| 4 | C1-C2-O3-C4 -1°; C2-O3-C4-C5 74°; O3-C4-C5-C6 -148°; O3-C4-C8-O9 -29°; C4-C8-O10-C11 175° | 7.1 |
| 5 | C1-C2-O3-C4 -164°; C2-O3-C4-C5 170°; O3-C4-C5-C6 4°; O3-C4-C8-O9 -8°; C4-C8-O10-C11 178° | 7.3 |

**C=CO[C@@H](/C=C\[SiH3])C(=O)OC**

| conformer | shape | ΔE (kJ/mol) |
| --- | --- | --- |
| 1 | C1-C2-O3-C4 0°; C2-O3-C4-C5 171°; O3-C4-C5-C6 8°; O3-C4-C8-O9 152°; C4-C8-O10-C11 -179° | 0.0 |
| 2 | C1-C2-O3-C4 0°; C2-O3-C4-C5 171°; O3-C4-C5-C6 -159°; O3-C4-C8-O9 154°; C4-C8-O10-C11 -178° | 0.8 |
| 3 | C1-C2-O3-C4 0°; C2-O3-C4-C5 169°; O3-C4-C5-C6 7°; O3-C4-C8-O9 -23°; C4-C8-O10-C11 176° | 2.0 |
| 4 | C1-C2-O3-C4 -7°; C2-O3-C4-C5 82°; O3-C4-C5-C6 25°; O3-C4-C8-O9 -12°; C4-C8-O10-C11 177° | 7.1 |
| 5 | C1-C2-O3-C4 -8°; C2-O3-C4-C5 84°; O3-C4-C5-C6 22°; O3-C4-C8-O9 159°; C4-C8-O10-C11 -177° | 8.1 |

**C=CO[C@@H](/C=C/[SiH3])CC**

| conformer | shape | ΔE (kJ/mol) |
| --- | --- | --- |
| 1 | C1-C2-O3-C4 -6°; C2-O3-C4-C5 80°; O3-C4-C5-C6 9°; O3-C4-C8-C9 64° | 0.0 |
| 2 | C1-C2-O3-C4 -7°; C2-O3-C4-C5 81°; O3-C4-C5-C6 6°; O3-C4-C8-C9 -60° | 1.6 |
| 3 | C1-C2-O3-C4 -1°; C2-O3-C4-C5 73°; O3-C4-C5-C6 -150°; O3-C4-C8-C9 -64° | 3.3 |
| 4 | C1-C2-O3-C4 0°; C2-O3-C4-C5 157°; O3-C4-C5-C6 -3°; O3-C4-C8-C9 -59° | 4.2 |
| 5 | C1-C2-O3-C4 -174°; C2-O3-C4-C5 70°; O3-C4-C5-C6 -128°; O3-C4-C8-C9 62° | 5.1 |